Isomers of C17H29F3N4, computed (isolated molecules, 298.15 K, ±0.3 kcal/mol):

{"isomer": "FC(F)(F)[C@H]1CCC[C@H](/N=N/C2CN[C@H]3CCCCC[C@@H]3NC2)C1", "enthalpy_above_the_lowest_of_these_kcal_per_mol": 0.0}
{"isomer": "FC(F)(F)[C@H]1CCC[C@H](/N=N/[C@@H]2CN[C@@H]3CCCCC[C@@H]3NC2)C1", "enthalpy_above_the_lowest_of_these_kcal_per_mol": 1.3}